Computed enthalpies of homolysis (isolated molecules, 298.15 K, ±2 kJ/mol)

**Nc1cc(N)nc(Br)c1**

bond: radicals formed, enthalpy of homolysis (kJ/mol)
C-H: Nc1[c]c(Br)nc(N)c1 + [H] (hydrogen atom), 486
C-H: Nc1[c]c(N)nc(Br)c1 + [H] (hydrogen atom), 480
C-N: [NH2] (amino radical) + Nc1c[c]cc(Br)n1, 446
C-N: Nc1c[c]nc(Br)c1 + [NH2] (amino radical), 445
N-H: [NH]c1cc(N)nc(Br)c1 + [H] (hydrogen atom), 406
N-H: [NH]c1cc(N)cc(Br)n1 + [H] (hydrogen atom), 400
C-Br: Nc1c[c]nc(N)c1 + [Br] (bromine atom), 328

**C#Cc1cccc(OCc2ccccc2)c1**

C-C: [C]#C + [c]1cccc(OCc2ccccc2)c1, 584
C-H: [C]#Cc1cccc(OCc2ccccc2)c1 + [H] (hydrogen atom), 545
C-H: C#Cc1[c]ccc(OCc2ccccc2)c1 + [H] (hydrogen atom), 481
C-H: C#Cc1[c]c(OCc2ccccc2)ccc1 + [H] (hydrogen atom), 475
C-H: C#Cc1cccc(OCc2cc[c]cc2)c1 + [H] (hydrogen atom), 473
C-H: C#Cc1cc[c]c(OCc2ccccc2)c1 + [H] (hydrogen atom), 473
C-H: C#Cc1c[c]cc(OCc2ccccc2)c1 + [H] (hydrogen atom), 472
C-H: C#Cc1cccc(OCc2[c]cccc2)c1 + [H] (hydrogen atom), 472
C-H: C#Cc1cccc(OCc2c[c]ccc2)c1 + [H] (hydrogen atom), 471
C-O: C#Cc1c[c]ccc1 + [O]Cc1ccccc1, 427
C-C: C#Cc1cccc(O[CH2])c1 + [c]1ccccc1 (phenyl radical), 421
C-H: C#Cc1cccc(O[CH]c2ccccc2)c1 + [H] (hydrogen atom), 356
C-O: C#Cc1cccc([O])c1 + [CH2]c1ccccc1 (benzyl radical), 232

**NCN1CCC(c2ccccc2)C1**

C-H: NCN1CCC(c2cc[c]cc2)C1 + [H] (hydrogen atom), 472
C-H: NCN1CCC(c2[c]cccc2)C1 + [H] (hydrogen atom), 470
C-H: NCN1CCC(c2c[c]ccc2)C1 + [H] (hydrogen atom), 470
N-H: [NH]CN1CCC(c2ccccc2)C1 + [H] (hydrogen atom), 424
C-C: NCN1C[CH]CC1 + [c]1ccccc1 (phenyl radical), 421
C-H: NCN1C[CH]C(c2ccccc2)C1 + [H] (hydrogen atom), 409
C-H: N[CH]N1CCC(c2ccccc2)C1 + [H] (hydrogen atom), 386
C-H: NCN1[CH]CC(c2ccccc2)C1 + [H] (hydrogen atom), 382
C-H: NCN1[CH]C(c2ccccc2)CC1 + [H] (hydrogen atom), 379
C-H: NCN1CC[C](c2ccccc2)C1 + [H] (hydrogen atom), 353
C-N: [NH2] (amino radical) + [CH2]N1CCC(c2ccccc2)C1, 338
C-N: [CH2]N + c1ccc(C2CC[N]C2)cc1, 310